Computed tautomeric equilibria (isolated molecules, 298.15 K, machine-learned potential, ±2 kJ/mol):

tautomer A	tautomer B	ΔH (A to B) (kJ/mol)	ΔG (A to B) (kJ/mol)	B at equilibrium (%)
CCC1CCC1C(=O)OC	CCC1CCC1=C(O)OC	128	126	<1
CCc1cccc(C(=O)C[N+](=O)[O-])c1	CCc1cccc(C(O)=C=[N+]([O-])O)c1	188	186	<1
CCc1cccc(C(=O)C[N+](=O)[O-])c1	CCc1cccc(C(O)=C[N+](=O)[O-])c1	-3	1	37
CCc1cccc(C(=O)C[N+](=O)[O-])c1	CCc1cccc(C(=O)C=[N+]([O-])O)c1	45	46	<1
CC(=N)OCNC(C)=O	C=C(O)NCOC(C)=N	102	105	<1
CC(=N)OCNC(C)=O	CC(=N)OCN=C(C)O	65	67	<1